**Conformers, computed (isolated molecules, atoms numbered as in the SMILES, hydrogens last, ±0.4 kJ/mol)**

NCc1c[nH]c(=O)nc1N:

conformer: shape | ΔE (kJ/mol)
1: H11-N1-C2-C3 -179°; N1-C2-C3-C4 -126°; N8-C9-N10-H17 155°; hydrogen bond N10-H···N1 2.15 Å | 0.0
2: H11-N1-C2-C3 -168°; N1-C2-C3-C4 10°; N8-C9-N10-H17 161° | 15.7
3: H11-N1-C2-C3 -62°; N1-C2-C3-C4 107°; N8-C9-N10-H17 156° | 16.0
4: H11-N1-C2-C3 -59°; N1-C2-C3-C4 -2°; N8-C9-N10-H17 -10° | 19.4
5: H11-N1-C2-C3 55°; N1-C2-C3-C4 101°; N8-C9-N10-H17 13° | 19.6

Nc1nc(=O)[nH]cc1B(O)O:

1: H12-N1-C2-N3 -1°; C7-C8-B9-O10 -2°; C8-B9-O10-H16 -1°; C8-B9-O11-H17 180°; hydrogen bond N1-H···O11 1.98 Å | 0.0
2: H12-N1-C2-N3 1°; C7-C8-B9-O10 0°; C8-B9-O10-H16 180°; C8-B9-O11-H17 -180°; hydrogen bond N1-H···O11 2.03 Å | 2.1
3: H12-N1-C2-N3 9°; C7-C8-B9-O10 -21°; C8-B9-O10-H16 175°; C8-B9-O11-H17 -7° | 3.3

Nc1nc(=O)[nH]cc1C1CC1:

1: H12-N1-C2-N3 -11°; C7-C8-C9-C10 108° | 0.0
2: H12-N1-C2-N3 11°; C7-C8-C9-C10 145° | 20.1